Conformers (calculated, gas phase, atoms numbered as in the SMILES, hydrogens last, from a machine-learned potential, ±0.1 kcal/mol)

COC[C@]12CNCC[C@H]1SC2

{"conformer": "1", "shape": "C1-O2-C3-C4 -179°; O2-C3-C4-C5 60°", "energy_above_the_lowest_kcal_per_mol": 0.00}
{"conformer": "2", "shape": "C1-O2-C3-C4 176°; O2-C3-C4-C5 176°; C3 on C4 axial; C11 on C4 axial; S10 on C9 axial", "energy_above_the_lowest_kcal_per_mol": 0.83}
{"conformer": "3", "shape": "C1-O2-C3-C4 180°; O2-C3-C4-C5 -64°", "energy_above_the_lowest_kcal_per_mol": 1.06}
{"conformer": "4", "shape": "C1-O2-C3-C4 179°; O2-C3-C4-C5 66°", "energy_above_the_lowest_kcal_per_mol": 2.00}
{"conformer": "5", "shape": "C1-O2-C3-C4 -178°; O2-C3-C4-C5 -60°", "energy_above_the_lowest_kcal_per_mol": 2.04}

COC[C@]12CNCC[C@@H]1SC2

{"conformer": "1", "shape": "C1-O2-C3-C4 178°; O2-C3-C4-C5 -72°; C3 on C4 axial; C11 on C4 equatorial; S10 on C9 equatorial", "energy_above_the_lowest_kcal_per_mol": 0.00}
{"conformer": "2", "shape": "C1-O2-C3-C4 180°; O2-C3-C4-C5 50°; C3 on C4 axial; C11 on C4 equatorial; S10 on C9 equatorial; hydrogen bond N6-H···O2 2.12 Å", "energy_above_the_lowest_kcal_per_mol": 1.46}
{"conformer": "3", "shape": "C1-O2-C3-C4 179°; O2-C3-C4-C5 -70°", "energy_above_the_lowest_kcal_per_mol": 4.45}
{"conformer": "4", "shape": "C1-O2-C3-C4 -177°; O2-C3-C4-C5 52°", "energy_above_the_lowest_kcal_per_mol": 6.03}

Oc1ccc(C(F)(F)F)nn1

{"conformer": "1", "shape": "H12-O1-C2-C3 180°; C4-C5-C6-F7 0°", "energy_above_the_lowest_kcal_per_mol": 0.00}
{"conformer": "2", "shape": "H12-O1-C2-C3 0°; C4-C5-C6-F7 -1°", "energy_above_the_lowest_kcal_per_mol": 6.06}

N#CC/C=C\Cc1ccco1

{"conformer": "1", "shape": "C2-C3-C4-C5 -122°; C4-C5-C6-C7 -92°; C5-C6-C7-C8 -112°", "energy_above_the_lowest_kcal_per_mol": 0.00}
{"conformer": "2", "shape": "C2-C3-C4-C5 117°; C4-C5-C6-C7 -84°; C5-C6-C7-C8 -114°", "energy_above_the_lowest_kcal_per_mol": 0.01}
{"conformer": "3", "shape": "C2-C3-C4-C5 117°; C4-C5-C6-C7 106°; C5-C6-C7-C8 -14°", "energy_above_the_lowest_kcal_per_mol": 0.30}
{"conformer": "4", "shape": "C2-C3-C4-C5 121°; C4-C5-C6-C7 86°; C5-C6-C7-C8 -117°", "energy_above_the_lowest_kcal_per_mol": 0.89}